# Electron affinities of radicals, calculated (gas phase, 298.15 K, from a machine-learned potential, ±2 kJ/mol)

radical: anion; electron affinity (kJ/mol)
- N#C[C]1CCC(C2CC2)CC1: N#C[C-]1CCC(C2CC2)CC1; 126
- [CH2]C(=O)c1cc(S)cc(-c2ccccc2)n1: [CH2-]C(=O)c1cc(S)cc(-c2ccccc2)n1; 216
- CC(=O)c1cc([S])cc(-c2ccccc2)n1: CC(=O)c1cc([S-])cc(-c2ccccc2)n1; 304
- [CH2]C(=O)c1ccnc(C(N)=O)n1: [CH2-]C(=O)c1ccnc(C(N)=O)n1; 250
- CC(=O)c1ccnc(C([NH])=O)n1: CC(=O)c1ccnc(C([NH-])=O)n1; 304